## Computed conformers of C=CC/C=C\C(=O)OCCC(C)=O (gas phase, atoms numbered as in the SMILES, hydrogens last, from a machine-learned potential, ±0.4 kJ/mol)

| conformer | shape | ΔE (kJ/mol) |
| --- | --- | --- |
| 1 | C1-C2-C3-C4 12°; C2-C3-C4-C5 -115°; C4-C5-C6-O7 -3°; C5-C6-O8-C9 180°; C6-O8-C9-C10 78° | 0.00 |
| 2 | C1-C2-C3-C4 114°; C2-C3-C4-C5 92°; C4-C5-C6-O7 -11°; C5-C6-O8-C9 178°; C6-O8-C9-C10 -178° | 0.32 |
| 3 | C1-C2-C3-C4 122°; C2-C3-C4-C5 86°; C4-C5-C6-O7 175°; C5-C6-O8-C9 -176°; C6-O8-C9-C10 177° | 1.12 |
| 4 | C1-C2-C3-C4 116°; C2-C3-C4-C5 -102°; C4-C5-C6-O7 3°; C5-C6-O8-C9 -179°; C6-O8-C9-C10 79° | 1.57 |
| 5 | C1-C2-C3-C4 14°; C2-C3-C4-C5 -116°; C4-C5-C6-O7 3°; C5-C6-O8-C9 -177°; C6-O8-C9-C10 180° | 2.36 |